Bond strengths, computed (gas phase, 298.15 K, ±0.5 kcal/mol)

CC(=O)Oc1cccc(NCS)c1

| bond | radicals formed | bond dissociation enthalpy (kcal/mol) |
| --- | --- | --- |
| C-H | CC(=O)Oc1[c]ccc(NCS)c1 + [H] | 115.8 |
| C-H | CC(=O)Oc1cc[c]c(NCS)c1 + [H] | 114.0 |
| C-H | CC(=O)Oc1c[c]cc(NCS)c1 + [H] | 112.9 |
| C-H | CC(=O)Oc1[c]c(NCS)ccc1 + [H] | 112.4 |
| C-N | CC(=O)Oc1c[c]ccc1 + [NH]CS | 102.3 |
| C-O | CC([O])=O + SCNc1c[c]ccc1 | 100.9 |
| C-H | [CH2]C(=O)Oc1cccc(NCS)c1 + [H] | 99.8 |
| C-C | [CH3] + O=[C]Oc1cccc(NCS)c1 | 93.8 |
| N-H | CC(=O)Oc1cccc([N]CS)c1 + [H] | 90.8 |
| C-H | CC(=O)Oc1cccc(N[CH]S)c1 + [H] | 90.2 |
| S-H | CC(=O)Oc1cccc(NC[S])c1 + [H] | 89.1 |
| C-O | C[C]=O + [O]c1cccc(NCS)c1 | 76.2 |
| C-N | CC(=O)Oc1cccc([NH])c1 + [CH2]S | 69.5 |
| C-S | [CH2]Nc1cccc(OC(C)=O)c1 + [SH] | 68.2 |

ONc1c[nH]nc1SCc1ccccc1

| bond | radicals formed | bond dissociation enthalpy (kcal/mol) |
| --- | --- | --- |
| C-H | ONc1[c][nH]nc1SCc1ccccc1 + [H] | 117.3 |
| C-H | ONc1c[nH]nc1SCc1cc[c]cc1 + [H] | 113.0 |
| C-H | ONc1c[nH]nc1SCc1[c]cccc1 + [H] | 113.0 |
| C-H | ONc1c[nH]nc1SCc1c[c]ccc1 + [H] | 112.6 |
| C-C | [CH2]Sc1n[nH]cc1NO + [c]1ccccc1 | 99.6 |
| C-S | ONc1[c]n[nH]c1 + [S]Cc1ccccc1 | 97.0 |
| N-H | ONC1=C[N]N=C1SCc1ccccc1 + [H] | 93.9 |
| C-N | [NH]O + [c]1c[nH]nc1SCc1ccccc1 | 92.1 |
| C-H | ONc1c[nH]nc1S[CH]c1ccccc1 + [H] | 86.8 |
| N-H | O[N]c1c[nH]nc1SCc1ccccc1 + [H] | 75.7 |
| O-H | [O]Nc1c[nH]nc1SCc1ccccc1 + [H] | 72.1 |
| C-S | ONc1c[nH]nc1[S] + [CH2]c1ccccc1 | 55.8 |
| N-O | [OH] + [NH]c1c[nH]nc1SCc1ccccc1 | 49.4 |

C=Cc1ccc(OC)[nH]1

| bond | radicals formed | bond dissociation enthalpy (kcal/mol) |
| --- | --- | --- |
| C-C | [CH]=C + COc1cc[c][nH]1 | 126.2 |
| C-H | C=Cc1c[c]c(OC)[nH]1 + [H] | 120.2 |
| C-H | C=Cc1[c]cc(OC)[nH]1 + [H] | 119.3 |
| C-H | [CH]=Cc1ccc(OC)[nH]1 + [H] | 111.0 |
| C-O | C=Cc1cc[c][nH]1 + C[O] | 107.7 |
| C-H | C=[C]c1ccc(OC)[nH]1 + [H] | 103.6 |
| C-H | [CH2]Oc1ccc(C=C)[nH]1 + [H] | 98.5 |
| N-H | C=CC1=CC=C(OC)[N]1 + [H] | 76.4 |
| C-O | C=Cc1ccc([O])[nH]1 + [CH3] | 43.0 |

O=C(NCF)NCBr

| bond | radicals formed | bond dissociation enthalpy (kcal/mol) |
| --- | --- | --- |
| C-F | [CH2]NC(=O)NCBr + [F] | 110.2 |
| N-H | O=C([N]CF)NCBr + [H] | 105.3 |
| N-H | O=C([N]CBr)NCF + [H] | 104.7 |
| C-H | O=C(N[CH]F)NCBr + [H] | 98.8 |
| C-N | [NH]C(=O)NCBr + [CH2]F | 97.4 |
| C-H | O=C(N[CH]Br)NCF + [H] | 96.7 |
| C-N | O=[C]NCF + [NH]CBr | 95.6 |
| C-N | O=[C]NCBr + [NH]CF | 95.6 |
| C-N | [NH]C(=O)NCF + [CH2]Br | 92.3 |
| C-Br | [CH2]NC(=O)NCF + [Br] | 65.3 |